Computed deprotonation enthalpies of C=CCC(=C=O)CC#N (gas phase, 298.15 K, ±0.5 kcal/mol):

{"ion_formed": "C=CCC(=C=O)[CH-]C#N", "atom": "C", "deprotonation_enthalpy_kcal_per_mol": 358.9}